## Conformers, computed (isolated molecules, atoms numbered as in the SMILES, hydrogens last, ±0.1 kcal/mol)

### C[C@H](OC(F)(F)F)[P@@](CCO)c1nnnn1C(N)=O

{"conformer": "1", "shape": "C1-C2-O3-C4 108°; C2-O3-C4-F5 62°; C1-C2-P8-C9 75°; C2-P8-C9-C10 -177°; P8-C9-C10-O11 178°", "delta_e_kcal_per_mol": 0.00}
{"conformer": "2", "shape": "C1-C2-O3-C4 109°; C2-O3-C4-F5 -58°; C1-C2-P8-C9 75°; C2-P8-C9-C10 -172°; P8-C9-C10-O11 65°", "delta_e_kcal_per_mol": 0.06}
{"conformer": "3", "shape": "C1-C2-O3-C4 109°; C2-O3-C4-F5 -178°; C1-C2-P8-C9 76°; C2-P8-C9-C10 -179°; P8-C9-C10-O11 62°", "delta_e_kcal_per_mol": 0.45}
{"conformer": "4", "shape": "C1-C2-O3-C4 104°; C2-O3-C4-F5 -177°; C1-C2-P8-C9 -175°; C2-P8-C9-C10 172°; P8-C9-C10-O11 60°; hydrogen bond O11-H···O19 2.02 Å", "delta_e_kcal_per_mol": 0.45}
{"conformer": "5", "shape": "C1-C2-O3-C4 108°; C2-O3-C4-F5 -178°; C1-C2-P8-C9 73°; C2-P8-C9-C10 -178°; P8-C9-C10-O11 170°", "delta_e_kcal_per_mol": 0.71}

### C[C@H](O[C@H](O)[Si@@](C)(CS(C)(=O)=O)c1noc(C#N)n1)OC(F)(F)F

{"conformer": "1", "shape": "C1-C2-O3-C4 160°; C2-O3-C4-O5 -73°; O3-C4-O5-H30 -66°; O3-C4-Si6-C7 -175°; C4-Si6-C8-S9 -82°; hydrogen bond O5-H···N14 2.15 Å", "delta_e_kcal_per_mol": 0.00}
{"conformer": "2", "shape": "C1-C2-O3-C4 166°; C2-O3-C4-O5 -67°; O3-C4-O5-H30 -78°; O3-C4-Si6-C7 -72°; C4-Si6-C8-S9 76°; hydrogen bond O5-H···O12 1.89 Å", "delta_e_kcal_per_mol": 0.34}
{"conformer": "3", "shape": "C1-C2-O3-C4 167°; C2-O3-C4-O5 -66°; O3-C4-O5-H30 -70°; O3-C4-Si6-C7 5°; C4-Si6-C8-S9 -75°; hydrogen bond O5-H···O12 1.91 Å", "delta_e_kcal_per_mol": 1.98}
{"conformer": "4", "shape": "C1-C2-O3-C4 168°; C2-O3-C4-O5 -66°; O3-C4-O5-H30 -86°; O3-C4-Si6-C7 -99°; C4-Si6-C8-S9 173°; hydrogen bond O5-H···N19 2.22 Å", "delta_e_kcal_per_mol": 2.53}
{"conformer": "5", "shape": "C1-C2-O3-C4 166°; C2-O3-C4-O5 -94°; O3-C4-O5-H30 -90°; O3-C4-Si6-C7 34°; C4-Si6-C8-S9 -81°; hydrogen bond O5-H···O12 1.93 Å", "delta_e_kcal_per_mol": 2.97}

### C[C@H](O[C@@H](O)[Si@](C)(CS(C)(=O)=O)c1noc(C#N)n1)OC(F)(F)F

{"conformer": "1", "shape": "C1-C2-O3-C4 -54°; C2-O3-C4-O5 86°; O3-C4-O5-H30 82°; O3-C4-Si6-C7 -26°; C4-Si6-C8-S9 89°; hydrogen bond O5-H···O11 1.91 Å", "delta_e_kcal_per_mol": 0.00}
{"conformer": "2", "shape": "C1-C2-O3-C4 175°; C2-O3-C4-O5 101°; O3-C4-O5-H30 -64°; O3-C4-Si6-C7 149°; C4-Si6-C8-S9 65°", "delta_e_kcal_per_mol": 1.79}
{"conformer": "3", "shape": "C1-C2-O3-C4 165°; C2-O3-C4-O5 80°; O3-C4-O5-H30 79°; O3-C4-Si6-C7 -28°; C4-Si6-C8-S9 90°; hydrogen bond O5-H···O12 1.94 Å", "delta_e_kcal_per_mol": 2.40}
{"conformer": "4", "shape": "C1-C2-O3-C4 180°; C2-O3-C4-O5 99°; O3-C4-O5-H30 -64°; O3-C4-Si6-C7 -59°; C4-Si6-C8-S9 -143°", "delta_e_kcal_per_mol": 3.46}
{"conformer": "5", "shape": "C1-C2-O3-C4 -53°; C2-O3-C4-O5 89°; O3-C4-O5-H30 62°; O3-C4-Si6-C7 47°; C4-Si6-C8-S9 34°; hydrogen bond O5-H···O11 1.86 Å", "delta_e_kcal_per_mol": 4.04}

### C[C@H](O[C@H](O)c1ccc(/C=N/c2cnc[nH]2)cc1CN)N(C)C

{"conformer": "1", "shape": "C1-C2-O3-C4 172°; C2-O3-C4-O5 73°; O3-C4-O5-H29 -48°; O3-C4-C6-C7 110°; C8-C9-C10-N11 -177°; hydrogen bond O5-H···N21 1.91 Å; hydrogen bond N20-H···O3 2.26 Å", "delta_e_kcal_per_mol": 0.00}
{"conformer": "2", "shape": "C1-C2-O3-C4 167°; C2-O3-C4-O5 -69°; O3-C4-O5-H29 156°; O3-C4-C6-C7 -24°; C8-C9-C10-N11 -180°; hydrogen bond O5-H···N20 1.95 Å", "delta_e_kcal_per_mol": 2.20}
{"conformer": "3", "shape": "C1-C2-O3-C4 -60°; C2-O3-C4-O5 -75°; O3-C4-O5-H29 52°; O3-C4-C6-C7 -112°; C8-C9-C10-N11 1°; hydrogen bond O5-H···N21 1.99 Å", "delta_e_kcal_per_mol": 2.61}
{"conformer": "4", "shape": "C1-C2-O3-C4 68°; C2-O3-C4-O5 180°; O3-C4-O5-H29 49°; O3-C4-C6-C7 -117°; C8-C9-C10-N11 178°; hydrogen bond N20-H···O5 2.30 Å", "delta_e_kcal_per_mol": 3.36}
{"conformer": "5", "shape": "C1-C2-O3-C4 73°; C2-O3-C4-O5 -105°; O3-C4-O5-H29 53°; O3-C4-C6-C7 -117°; C8-C9-C10-N11 -3°; hydrogen bond N20-H···O5 2.28 Å", "delta_e_kcal_per_mol": 4.19}